**Geometry, computed (isolated molecules, Å, at the energy minimum)**

26
C10H14O2
H 1.080 -2.716 1.920
C 0.870 -1.382 0.240
H -0.170 -2.008 -1.567
C 0.833 -1.671 1.737
C 0.699 0.105 -0.080
C -0.013 2.267 0.575
C -1.786 0.782 -0.470
C 1.837 0.930 0.499
H 1.869 -1.636 -0.120
H -1.149 -2.106 -0.100
C -1.518 1.157 -1.857
H -0.814 0.463 1.407
H -0.108 2.823 -0.360
C -0.144 -2.244 -0.502
H -1.056 1.737 -4.000
H 0.764 0.237 -1.167
H 1.552 -1.059 2.281
H 0.104 -3.299 -0.393
C -0.541 0.842 0.421
H -2.548 1.451 -0.063
H -2.212 -0.221 -0.451
H -0.160 -1.496 2.153
O 1.379 2.143 0.895
O 2.985 0.613 0.616
C -1.264 1.467 -2.994
H -0.488 2.822 1.379

Structure: C#CC[C@@H]1COC(=O)[C@H]1C(C)C

26
C9H15NO
C 0.338 -0.778 1.588
H -1.756 -0.775 0.156
H -1.188 2.214 -1.062
H -3.930 1.396 -2.173
C -2.625 1.159 0.224
H 3.507 -1.580 1.407
C 1.599 -0.523 0.784
H -2.625 1.898 1.023
H 2.046 0.419 1.103
C -2.183 1.784 -1.064
C -0.627 0.371 1.402
H 3.703 -0.478 -0.839
C -2.935 1.821 -2.162
H -0.111 -1.726 1.284
H 0.756 -1.280 -1.085
O -0.415 1.476 1.874
N -1.728 0.099 0.649
C 2.917 -1.227 -0.760
H -2.583 2.283 -3.073
C 1.519 -0.570 -0.760
H -3.631 0.754 0.123
H 0.577 -0.838 2.650
C 2.673 -1.630 0.711
H 1.384 0.366 -1.297
H 2.212 -2.617 0.775
H 3.107 -2.019 -1.480

Structure: C=CCNC(=O)CC1CCC1